# Enthalpies of homolysis, calculated (isolated molecules, 298.15 K, ±0.5 kcal/mol)

## C=NCc1ccccc1

{"bond": "C-H", "radicals_formed": "C=NCc1cc[c]cc1 + [H] (hydrogen atom)", "enthalpy_of_homolysis_kcal_per_mol": 112.8}
{"bond": "C-H", "radicals_formed": "C=NCc1c[c]ccc1 + [H] (hydrogen atom)", "enthalpy_of_homolysis_kcal_per_mol": 112.6}
{"bond": "C-H", "radicals_formed": "C=NCc1[c]cccc1 + [H] (hydrogen atom)", "enthalpy_of_homolysis_kcal_per_mol": 112.5}
{"bond": "C-H", "radicals_formed": "[CH]=NCc1ccccc1 + [H] (hydrogen atom)", "enthalpy_of_homolysis_kcal_per_mol": 97.3}
{"bond": "C-C", "radicals_formed": "[CH2]N=C + [c]1ccccc1 (phenyl radical)", "enthalpy_of_homolysis_kcal_per_mol": 89.7}
{"bond": "C-H", "radicals_formed": "C=N[CH]c1ccccc1 + [H] (hydrogen atom)", "enthalpy_of_homolysis_kcal_per_mol": 76.9}
{"bond": "C-N", "radicals_formed": "C=[N] + [CH2]c1ccccc1 (benzyl radical)", "enthalpy_of_homolysis_kcal_per_mol": 60.4}

## C=NCc1ccco1

{"bond": "C-H", "radicals_formed": "C=NCc1[c]cco1 + [H] (hydrogen atom)", "enthalpy_of_homolysis_kcal_per_mol": 120.0}
{"bond": "C-H", "radicals_formed": "C=NCc1c[c]co1 + [H] (hydrogen atom)", "enthalpy_of_homolysis_kcal_per_mol": 119.9}
{"bond": "C-H", "radicals_formed": "C=NCc1cc[c]o1 + [H] (hydrogen atom)", "enthalpy_of_homolysis_kcal_per_mol": 119.7}
{"bond": "C-C", "radicals_formed": "[CH2]N=C + [c]1ccco1", "enthalpy_of_homolysis_kcal_per_mol": 98.5}
{"bond": "C-H", "radicals_formed": "[CH]=NCc1ccco1 + [H] (hydrogen atom)", "enthalpy_of_homolysis_kcal_per_mol": 97.8}
{"bond": "C-H", "radicals_formed": "C=N[CH]c1ccco1 + [H] (hydrogen atom)", "enthalpy_of_homolysis_kcal_per_mol": 75.8}
{"bond": "C-N", "radicals_formed": "C=[N] + [CH2]c1ccco1", "enthalpy_of_homolysis_kcal_per_mol": 56.7}

## C=NCc1cccs1

{"bond": "C-H", "radicals_formed": "C=NCc1cc[c]s1 + [H] (hydrogen atom)", "enthalpy_of_homolysis_kcal_per_mol": 117.5}
{"bond": "C-H", "radicals_formed": "C=NCc1[c]ccs1 + [H] (hydrogen atom)", "enthalpy_of_homolysis_kcal_per_mol": 115.4}
{"bond": "C-H", "radicals_formed": "C=NCc1c[c]cs1 + [H] (hydrogen atom)", "enthalpy_of_homolysis_kcal_per_mol": 115.3}
{"bond": "C-H", "radicals_formed": "[CH]=NCc1cccs1 + [H] (hydrogen atom)", "enthalpy_of_homolysis_kcal_per_mol": 97.5}
{"bond": "C-C", "radicals_formed": "[CH2]N=C + [c]1cccs1", "enthalpy_of_homolysis_kcal_per_mol": 94.6}
{"bond": "C-H", "radicals_formed": "C=N[CH]c1cccs1 + [H] (hydrogen atom)", "enthalpy_of_homolysis_kcal_per_mol": 75.9}
{"bond": "C-N", "radicals_formed": "C=[N] + [CH2]c1cccs1", "enthalpy_of_homolysis_kcal_per_mol": 57.5}

## C=NCc1ccncc1

{"bond": "C-H", "radicals_formed": "C=NCc1[c]cncc1 + [H] (hydrogen atom)", "enthalpy_of_homolysis_kcal_per_mol": 113.1}
{"bond": "C-H", "radicals_formed": "C=NCc1c[c]ncc1 + [H] (hydrogen atom)", "enthalpy_of_homolysis_kcal_per_mol": 107.2}
{"bond": "C-H", "radicals_formed": "[CH]=NCc1ccncc1 + [H] (hydrogen atom)", "enthalpy_of_homolysis_kcal_per_mol": 97.9}
{"bond": "C-C", "radicals_formed": "[CH2]N=C + [c]1ccncc1", "enthalpy_of_homolysis_kcal_per_mol": 89.6}
{"bond": "C-H", "radicals_formed": "C=N[CH]c1ccncc1 + [H] (hydrogen atom)", "enthalpy_of_homolysis_kcal_per_mol": 77.9}
{"bond": "C-N", "radicals_formed": "C=[N] + [CH2]c1ccncc1", "enthalpy_of_homolysis_kcal_per_mol": 61.3}